Enthalpies of homolysis (computed, isolated molecules, 298.15 K, ±0.5 kcal/mol)

COP(=O)(CN(C)C)OC

bond: radicals formed | enthalpy of homolysis (kcal/mol)
O-P: C[O] + CO[P](=O)CN(C)C | 107.8
C-H: [CH2]OP(=O)(CN(C)C)OC + [H] | 99.8
C-H: [CH2]N(C)CP(=O)(OC)OC + [H] | 92.8
C-H: COP(=O)([CH]N(C)C)OC + [H] | 87.0
C-P: CO[P](=O)OC + [CH2]N(C)C | 81.8
C-N: C[N]CP(=O)(OC)OC + [CH3] | 78.9
C-N: [CH2]P(=O)(OC)OC + C[N]C | 78.2
C-O: [CH3] + COP([O])(=O)CN(C)C | 69.7

C=CCC(OC)(OC)N(C)C

C-H: [CH]=CCC(OC)(OC)N(C)C + [H] | 111.1
C-H: C=[C]CC(OC)(OC)N(C)C + [H] | 107.4
C-C: [CH]=C + [CH2]C(OC)(OC)N(C)C | 100.2
C-H: [CH2]OC(CC=C)(OC)N(C)C + [H] | 96.2
C-H: [CH2]N(C)C(CC=C)(OC)OC + [H] | 91.5
C-O: C=CC[C](OC)N(C)C + C[O] | 87.7
C-H: C=C[CH]C(OC)(OC)N(C)C + [H] | 84.6
C-N: C=CC[C](OC)OC + C[N]C | 80.0
C-O: C=CCC([O])(OC)N(C)C + [CH3] | 79.2
C-N: C=CCC([N]C)(OC)OC + [CH3] | 79.0
C-C: [CH2]C=C + CO[C](OC)N(C)C | 69.7